Calculated positions (bohr), relaxed positions (bohr), forces (hartree/bohr, ±0.00018) and work on the way back, half of force times distance (hartree), a distorted molecule. Atoms in the order of the SMILES, hydrogens last

CC(=O)/C=C\N(C)COC(F)(F)F:

C1: at (5.186, -3.622, 3.212); relaxed (5.205, -3.646, 3.191); force (0.0118, -0.0020, -0.0217); work (0.0004)
C2: at (2.753, -2.162, 3.039); relaxed (2.771, -2.163, 3.042); force (0.0215, -0.0052, -0.0090); work (0.0002)
O3: at (0.979, -2.715, 4.355); relaxed (0.950, -2.751, 4.333); force (-0.0242, -0.0052, 0.0139); work (0.0003)
C4: at (2.817, -0.047, 1.313); relaxed (2.824, 0.051, 1.381); force (0.0125, 0.0271, -0.0101); work (0.0010)
C5: at (0.870, 1.386, 0.427); relaxed (0.870, 1.430, 0.464); force (0.0025, -0.0018, 0.0043); work (0.0000)
N6: at (-1.654, 0.875, 0.401); relaxed (-1.650, 0.898, 0.401); force (-0.0056, 0.0015, 0.0007); work (0.0000)
C7: at (-2.714, -1.666, 0.576); relaxed (-2.632, -1.667, 0.576); force (0.0721, -0.0098, 0.0105); work (0.0030)
C8: at (-3.369, 2.732, -0.510); relaxed (-3.328, 2.770, -0.526); force (0.0821, 0.0342, -0.0345); work (0.0026)
O9: at (-4.186, 2.335, -3.085); relaxed (-4.202, 2.341, -3.089); force (-0.0172, -0.0055, 0.0058); work (0.0001)
C10: at (-2.481, 2.508, -4.920); relaxed (-2.484, 2.521, -4.939); force (-0.0024, -0.0025, -0.0052); work (0.0000)
F11: at (-1.053, 4.541, -4.673); relaxed (-1.035, 4.589, -4.717); force (0.0103, 0.0144, -0.0004); work (0.0004)
F12: at (-3.634, 2.608, -7.129); relaxed (-3.684, 2.634, -7.123); force (-0.0079, 0.0043, -0.0020); work (0.0002)
F13: at (-0.948, 0.543, -5.027); relaxed (-0.913, 0.546, -5.016); force (0.0113, -0.0134, 0.0037); work (0.0002)
H14: at (6.756, -2.380, 3.706); relaxed (6.765, -2.403, 3.703); force (-0.0011, -0.0002, 0.0020); work (0.0000)
H15: at (5.692, -4.452, 1.348); relaxed (5.649, -4.454, 1.347); force (-0.0049, 0.0069, 0.0095); work (0.0001)
H16: at (5.027, -5.142, 4.527); relaxed (5.019, -5.141, 4.582); force (-0.0016, -0.0072, 0.0114); work (0.0003)
H17: at (4.724, 0.790, 0.963); relaxed (4.679, 0.793, 0.951); force (-0.0190, -0.0108, 0.0014); work (0.0004)
H18: at (1.356, 3.210, -0.385); relaxed (1.334, 3.219, -0.420); force (-0.0021, -0.0031, -0.0006); work (0.0000)
H19: at (-4.383, -1.638, -0.396); relaxed (-4.462, -1.711, -0.356); force (-0.0447, -0.0051, -0.0217); work (0.0015)
H20: at (-2.804, -2.311, 2.506); relaxed (-2.783, -2.287, 2.523); force (-0.0066, 0.0004, 0.0058); work (0.0000)
H21: at (-1.324, -2.972, -0.362); relaxed (-1.363, -2.947, -0.417); force (-0.0161, 0.0099, 0.0046); work (0.0003)
H22: at (-2.391, 4.655, -0.431); relaxed (-2.443, 4.617, -0.418); force (-0.0153, -0.0261, 0.0010); work (0.0009)
H23: at (-4.975, 2.773, 0.512); relaxed (-5.087, 2.760, 0.529); force (-0.0554, -0.0012, 0.0307); work (0.0034)

Sum of the work: 0.0154 hartree. Energy above the relaxed shape: 0.0151 hartree